# Conformers (computed, gas phase, atoms numbered as in the SMILES, hydrogens last, from a machine-learned potential, ±0.1 kcal/mol)

## CC#CC/C(=N/C[SiH3])OC

{"conformer": "1", "shape": "C3-C4-C5-N6 110°; C5-N6-C7-Si8 91°; C4-C5-O9-C10 -13°", "energy_above_the_lowest_kcal_per_mol": 0.00}
{"conformer": "2", "shape": "C3-C4-C5-N6 -111°; C5-N6-C7-Si8 -91°; C4-C5-O9-C10 14°", "energy_above_the_lowest_kcal_per_mol": 0.00}
{"conformer": "3", "shape": "C3-C4-C5-N6 -112°; C5-N6-C7-Si8 88°; C4-C5-O9-C10 18°", "energy_above_the_lowest_kcal_per_mol": 0.03}
{"conformer": "4", "shape": "C3-C4-C5-N6 112°; C5-N6-C7-Si8 -89°; C4-C5-O9-C10 -18°", "energy_above_the_lowest_kcal_per_mol": 0.04}
{"conformer": "5", "shape": "C3-C4-C5-N6 -111°; C5-N6-C7-Si8 90°; C4-C5-O9-C10 15°", "energy_above_the_lowest_kcal_per_mol": 0.05}

## CC#CC/C(=N\C[SiH3])OC

{"conformer": "1", "shape": "C3-C4-C5-N6 68°; C5-N6-C7-Si8 -112°; C4-C5-O9-C10 179°", "energy_above_the_lowest_kcal_per_mol": 0.00}
{"conformer": "2", "shape": "C3-C4-C5-N6 -66°; C5-N6-C7-Si8 111°; C4-C5-O9-C10 180°", "energy_above_the_lowest_kcal_per_mol": 0.11}
{"conformer": "3", "shape": "C3-C4-C5-N6 -74°; C5-N6-C7-Si8 -97°; C4-C5-O9-C10 -179°", "energy_above_the_lowest_kcal_per_mol": 0.49}
{"conformer": "4", "shape": "C3-C4-C5-N6 -75°; C5-N6-C7-Si8 -96°; C4-C5-O9-C10 -178°", "energy_above_the_lowest_kcal_per_mol": 0.50}
{"conformer": "5", "shape": "C3-C4-C5-N6 -77°; C5-N6-C7-Si8 -96°; C4-C5-O9-C10 -178°", "energy_above_the_lowest_kcal_per_mol": 0.50}

## CC#CC/C(=N/C[Si](C)(C)C)OC

{"conformer": "1", "shape": "C3-C4-C5-N6 -110°; C5-N6-C7-Si8 -96°; N6-C7-Si8-C9 -63°; C4-C5-O12-C13 19°", "energy_above_the_lowest_kcal_per_mol": 0.00}
{"conformer": "2", "shape": "C3-C4-C5-N6 -110°; C5-N6-C7-Si8 -96°; N6-C7-Si8-C9 -61°; C4-C5-O12-C13 17°", "energy_above_the_lowest_kcal_per_mol": 0.02}
{"conformer": "3", "shape": "C3-C4-C5-N6 113°; C5-N6-C7-Si8 -94°; N6-C7-Si8-C9 178°; C4-C5-O12-C13 -19°", "energy_above_the_lowest_kcal_per_mol": 0.59}

## CC#CC/C(=N\Cc1cccs1)OC

{"conformer": "1", "shape": "C3-C4-C5-N6 -75°; C5-N6-C7-C8 -84°; N6-C7-C8-C9 137°; C4-C5-O13-C14 -180°", "energy_above_the_lowest_kcal_per_mol": 0.00}
{"conformer": "2", "shape": "C3-C4-C5-N6 80°; C5-N6-C7-C8 86°; N6-C7-C8-C9 11°; C4-C5-O13-C14 177°", "energy_above_the_lowest_kcal_per_mol": 0.41}
{"conformer": "3", "shape": "C3-C4-C5-N6 -78°; C5-N6-C7-C8 -86°; N6-C7-C8-C9 -11°; C4-C5-O13-C14 -178°", "energy_above_the_lowest_kcal_per_mol": 0.41}
{"conformer": "4", "shape": "C3-C4-C5-N6 -79°; C5-N6-C7-C8 -83°; N6-C7-C8-C9 -16°; C4-C5-O13-C14 -178°", "energy_above_the_lowest_kcal_per_mol": 0.43}

## CC#CC/N=C(/C)OC

{"conformer": "1", "shape": "C3-C4-N5-C6 -79°; N5-C6-O8-C9 180°", "energy_above_the_lowest_kcal_per_mol": 0.00}
{"conformer": "2", "shape": "C3-C4-N5-C6 -79°; N5-C6-O8-C9 -178°", "energy_above_the_lowest_kcal_per_mol": 0.00}
{"conformer": "3", "shape": "C3-C4-N5-C6 -78°; N5-C6-O8-C9 -178°", "energy_above_the_lowest_kcal_per_mol": 0.01}
{"conformer": "4", "shape": "C3-C4-N5-C6 -180°; N5-C6-O8-C9 180°", "energy_above_the_lowest_kcal_per_mol": 0.12}
{"conformer": "5", "shape": "C3-C4-N5-C6 -179°; N5-C6-O8-C9 176°", "energy_above_the_lowest_kcal_per_mol": 0.14}

## CC#CC/N=C(\CC(N)=O)OC

{"conformer": "1", "shape": "C3-C4-N5-C6 60°; N5-C6-C7-C8 -103°; C6-C7-C8-N9 -33°; C7-C8-N9-H20 -7°; N5-C6-O11-C12 1°", "energy_above_the_lowest_kcal_per_mol": 0.00}
{"conformer": "2", "shape": "C3-C4-N5-C6 -80°; N5-C6-C7-C8 -95°; C6-C7-C8-N9 -61°; C7-C8-N9-H20 12°; N5-C6-O11-C12 1°", "energy_above_the_lowest_kcal_per_mol": 1.09}
{"conformer": "3", "shape": "C3-C4-N5-C6 79°; N5-C6-C7-C8 -116°; C6-C7-C8-N9 53°; C7-C8-N9-H20 9°; N5-C6-O11-C12 1°", "energy_above_the_lowest_kcal_per_mol": 1.32}